Geometry and vibrations, computed (isolated molecules, Å, at the energy minimum)

COc1ncn[nH]1, C3H5N3O:

12
C3H5N3O
C -0.904 0.813 1.692
H -1.831 0.334 1.389
H 1.231 1.289 -1.742
H 0.487 -2.667 -1.436
C 0.183 0.200 -0.255
H -1.102 1.729 2.235
O -0.152 1.208 0.539
H -0.324 0.121 2.299
N -0.085 -1.076 -0.109
N 0.886 0.423 -1.375
N 1.106 -0.760 -2.018
C 0.506 -1.614 -1.220

Frequencies (harmonic, cm-1): 103, 163, 248, 319, 482, 501, 682, 720, 749, 900, 968, 1025, 1093, 1107, 1190, 1207, 1239, 1296, 1328, 1452, 1478, 1496, 1512, 1558, 1634, 3065, 3148, 3184, 3275, 3693
Zero-point energy: 2.530 eV
Entropy at 298.15 K (vibrations below 60 cm^-1 counted as 60): 327.8 J/(mol K)
Rotational constants (GHz): 8.160, 2.182, 1.741

COc1ncnc(F)c1[C@@H](C)[C@]12CCCCC[C@@H]1COCC2, C17H25FN2O2:

47
C17H25FN2O2
C -0.213 -1.899 0.999
C 0.023 -2.220 -2.421
C 1.936 -1.616 -1.275
H -1.365 -1.127 -0.597
H -1.451 2.259 0.414
H -2.999 0.912 3.382
C 0.222 1.803 2.350
C -0.351 -0.984 -0.231
C -2.502 0.634 1.312
C 0.532 -1.568 -1.313
O 2.533 -1.032 -0.233
N 2.686 -2.188 -2.208
H -2.539 2.377 2.542
C -2.290 1.318 2.658
O -1.732 1.897 -2.149
H -2.376 -0.445 1.406
H -0.642 0.169 3.446
C 2.029 -2.755 -3.219
H -0.644 0.281 -2.804
H -0.096 2.769 1.949
C -0.201 0.568 0.032
H 4.238 -0.534 0.697
H 2.631 -3.222 -3.986
H 4.375 -0.578 -1.084
H 0.560 2.338 -0.900
C 3.963 -1.068 -0.206
H 1.652 1.301 0.847
C 0.728 0.875 1.244
H -0.624 -2.879 0.756
H 1.033 -0.049 1.729
H -3.548 0.780 1.027
C -0.882 1.215 3.231
H 0.828 -2.037 1.283
H -0.026 1.882 -3.218
H 4.319 -2.094 -0.171
C 0.402 1.295 -1.189
C -0.482 1.295 -2.423
H 1.383 0.884 -1.431
C -2.397 1.199 -1.118
H -3.343 1.718 -0.967
H -0.875 1.730 4.194
N 0.714 -2.807 -3.378
H 1.084 2.016 2.986
H -2.628 0.177 -1.449
F -1.300 -2.276 -2.573
C -1.617 1.199 0.197
H -0.749 -1.514 1.862

Frequencies (harmonic, cm-1): 42, 51, 64, 76, 92, 133, 138, 172, 180, 190, 199, 225, 238, 249, 266, 292, 296, 315, 327, 350, 367, 381, 399, 416, 436, 453, 480, 510, 511, 526, 550, 582, 600, 619, 636, 698, 705, 755, 800, 803, 825, 833, 848, 872, 897, 909, 920, 962, 970, 988, 991, 1000, 1010, 1019, 1028, 1070, 1080, 1090, 1098, 1109, 1118, 1128, 1138, 1153, 1177, 1182, 1184, 1198, 1214, 1216, 1237, 1249, 1263, 1267, 1282, 1301, 1322, 1330, 1332, 1338, 1343, 1358, 1363, 1377, 1381, 1389, 1391, 1394, 1396, 1404, 1408, 1412, 1427, 1438, 1468, 1484, 1489, 1491, 1495, 1495, 1500, 1504, 1505, 1508, 1511, 1514, 1518, 1530, 1613, 1641, 2975, 3011, 3015, 3016, 3020, 3027, 3029, 3032, 3046, 3048, 3059, 3063, 3063, 3065, 3089, 3091, 3093, 3096, 3102, 3116, 3124, 3146, 3148, 3173, 3200
Zero-point energy: 11.150 eV
Entropy at 298.15 K (vibrations below 60 cm^-1 counted as 60): 593.0 J/(mol K)
Rotational constants (GHz): 0.445, 0.237, 0.196

COc1ncnc(F)c1[C@@H](C)[C@]12CCCCC[C@H]1COCC2, C17H25FN2O2:

47
C17H25FN2O2
H 1.334 0.946 -2.748
O -1.569 2.180 0.584
H 1.742 -1.091 -2.065
H -1.107 -2.450 1.966
C -2.310 -2.021 -0.872
H -2.447 -2.886 -0.221
C -0.379 2.529 1.081
H -0.923 -3.368 -1.854
C -0.276 -2.252 1.289
H 2.903 -2.209 1.908
H 1.037 -2.428 -1.219
H 2.666 1.039 -1.595
H -2.704 3.836 1.126
H -3.565 2.339 0.666
C -2.721 2.752 1.208
H -1.922 0.081 -0.645
C 1.930 2.447 1.035
C 0.667 0.990 -0.685
C 0.873 3.721 2.526
F 3.098 2.047 0.539
H 0.018 -1.707 -3.463
H -0.256 -3.054 0.540
H 1.677 2.456 -1.917
H -0.779 -0.420 -2.599
H -2.069 -2.616 -2.927
H -2.583 -0.688 0.759
C 0.750 -0.519 -0.262
H -2.765 2.476 2.258
C -0.466 -0.891 0.623
H 2.098 -2.940 0.517
N -0.340 3.387 2.092
C 2.013 -0.764 0.587
N 2.029 3.300 2.037
C -1.426 -2.421 -2.068
H -0.330 1.145 -1.096
H 0.917 4.411 3.357
H 2.058 -0.032 1.393
C 0.848 -1.396 -1.522
H -0.473 -0.167 1.445
C -1.850 -0.821 -0.042
H 2.911 -0.638 -0.021
C 2.039 -2.129 1.253
C 0.759 1.957 0.479
H -3.308 -1.774 -1.239
O 0.899 -2.315 2.071
C 1.652 1.373 -1.799
C -0.349 -1.417 -2.476

Frequencies (harmonic, cm-1): 37, 58, 66, 75, 109, 121, 150, 166, 177, 191, 203, 208, 217, 246, 253, 294, 302, 316, 324, 344, 361, 378, 398, 419, 433, 451, 470, 505, 526, 539, 566, 569, 616, 622, 671, 688, 705, 730, 785, 798, 816, 825, 854, 874, 893, 924, 940, 962, 966, 970, 984, 989, 1011, 1020, 1038, 1055, 1063, 1086, 1104, 1119, 1120, 1146, 1150, 1164, 1174, 1181, 1184, 1206, 1219, 1230, 1243, 1253, 1267, 1273, 1274, 1316, 1319, 1320, 1332, 1335, 1345, 1346, 1370, 1373, 1379, 1384, 1389, 1396, 1400, 1405, 1414, 1418, 1427, 1432, 1468, 1478, 1488, 1493, 1494, 1494, 1507, 1508, 1509, 1511, 1512, 1516, 1520, 1526, 1610, 1639, 2987, 2995, 3013, 3023, 3027, 3030, 3040, 3042, 3047, 3050, 3060, 3062, 3071, 3079, 3083, 3085, 3086, 3098, 3107, 3111, 3119, 3140, 3147, 3170, 3199
Zero-point energy: 11.153 eV
Entropy at 298.15 K (vibrations below 60 cm^-1 counted as 60): 593.3 J/(mol K)
Rotational constants (GHz): 0.414, 0.243, 0.210

COc1ncnc(NC(=O)[C@@]23CSCN[C@@H]2CC[C@H]3C(N)=O)n1, C13H18N6O3S:

41
C13H18N6O3S
H 2.339 -3.653 0.322
H 0.683 -3.487 -3.769
O -2.390 1.616 1.904
N 0.858 0.880 2.635
O 2.199 1.128 0.828
H 0.939 -2.369 2.264
C 0.678 -0.724 0.830
H 0.859 2.156 -2.347
H -4.219 2.596 2.039
H -0.365 -0.760 1.141
C -0.661 -1.264 -1.220
H -2.944 3.233 3.090
C 1.299 0.532 1.391
H 0.117 -3.831 -2.132
H -1.977 5.001 -0.787
C -0.475 2.153 -0.876
C 1.770 -1.992 -0.950
C 0.737 -0.845 -0.723
H -1.006 -2.110 -0.622
C 1.437 -1.961 1.387
O 2.188 0.291 -2.248
C -3.373 2.329 2.666
N -2.285 3.483 0.573
H 1.201 1.756 2.990
N -1.010 1.523 0.161
C 1.529 -2.934 0.219
H 2.444 -1.664 1.685
H 2.754 -1.542 -0.807
C 1.216 0.360 -1.532
C 0.543 -3.063 -2.778
C -1.688 3.995 -0.511
H -0.076 0.619 2.898
N 0.465 1.544 -1.647
N -0.787 3.406 -1.270
N 1.807 -2.627 -2.255
H 0.599 -3.492 0.099
H -1.372 -0.455 -1.074
H -3.675 1.642 3.447
C -1.891 2.247 0.844
S -0.704 -1.737 -2.959
H 2.235 -1.978 -2.903

Frequencies (harmonic, cm-1): 35, 41, 63, 72, 78, 106, 118, 124, 141, 155, 176, 192, 210, 222, 230, 249, 262, 287, 297, 324, 343, 363, 406, 431, 445, 455, 466, 472, 517, 550, 565, 610, 618, 646, 661, 688, 692, 720, 738, 748, 758, 765, 777, 810, 841, 849, 862, 877, 902, 930, 973, 993, 1000, 1010, 1023, 1028, 1038, 1050, 1086, 1112, 1125, 1142, 1148, 1182, 1187, 1205, 1206, 1209, 1225, 1229, 1261, 1265, 1281, 1303, 1312, 1320, 1322, 1336, 1344, 1350, 1364, 1427, 1430, 1437, 1438, 1470, 1479, 1497, 1498, 1508, 1513, 1515, 1520, 1566, 1614, 1634, 1638, 1752, 1764, 3041, 3053, 3056, 3062, 3068, 3077, 3080, 3114, 3122, 3130, 3131, 3154, 3179, 3193, 3535, 3578, 3584, 3706
Zero-point energy: 8.994 eV
Entropy at 298.15 K (vibrations below 60 cm^-1 counted as 60): 617.2 J/(mol K)
Rotational constants (GHz): 0.411, 0.194, 0.174